# Computed conformers (isolated molecules, atoms numbered as in the SMILES, hydrogens last, ±0.004 eV)

## C=Cc1cc(N[C@H]2CC[C@H]2S(N)(=O)=O)cc(F)c1Cl

conformer: shape | energy above the lowest (eV)
1: C1-C2-C3-C4 28°; C4-C5-N6-C7 157°; C5-N6-C7-C8 -179°; C9-C10-S11-N12 179°; C10-S11-N12-H31 129° | 0.000
2: C1-C2-C3-C4 -26°; C4-C5-N6-C7 -17°; C5-N6-C7-C8 179°; C9-C10-S11-N12 178°; C10-S11-N12-H31 128° | 0.012
3: C1-C2-C3-C4 -29°; C4-C5-N6-C7 -16°; C5-N6-C7-C8 178°; C9-C10-S11-N12 -68°; C10-S11-N12-H31 120° | 0.059
4: C1-C2-C3-C4 -26°; C4-C5-N6-C7 -16°; C5-N6-C7-C8 80°; C9-C10-S11-N12 52°; C10-S11-N12-H31 -77°; hydrogen bond N6-H···O13 2.17 Å | 0.083

## C=Cc1cc(N[C@H]2CC[C@@H]2S(N)(=O)=O)cc(F)c1Cl

1: C1-C2-C3-C4 27°; C4-C5-N6-C7 -14°; C5-N6-C7-C8 175°; C9-C10-S11-N12 56°; C10-S11-N12-H31 121° | 0.000
2: C1-C2-C3-C4 -7°; C4-C5-N6-C7 15°; C5-N6-C7-C8 178°; C9-C10-S11-N12 73°; C10-S11-N12-H31 -123° | 0.003
3: C1-C2-C3-C4 -27°; C4-C5-N6-C7 -19°; C5-N6-C7-C8 82°; C9-C10-S11-N12 -50°; C10-S11-N12-H31 -115° | 0.023
4: C1-C2-C3-C4 -27°; C4-C5-N6-C7 161°; C5-N6-C7-C8 85°; C9-C10-S11-N12 -51°; C10-S11-N12-H31 118° | 0.023
5: C1-C2-C3-C4 -28°; C4-C5-N6-C7 12°; C5-N6-C7-C8 180°; C9-C10-S11-N12 -168°; C10-S11-N12-H31 -105° | 0.057

## C=Cc1cc(O)c(C(=O)c2cncs2)c([N+](=O)[O-])n1

1: C1-C2-C3-C4 3°; C4-C5-O6-H24 169°; C5-C7-C8-O9 31°; C7-C8-C10-C11 23°; C7-C15-N16-O17 45°; hydrogen bond O6-H···O9 1.78 Å | 0.000
2: C1-C2-C3-C4 -179°; C4-C5-O6-H24 169°; C5-C7-C8-O9 35°; C7-C8-C10-C11 -164°; C7-C15-N16-O17 -147°; hydrogen bond O6-H···O9 1.79 Å | 0.021
3: C1-C2-C3-C4 -14°; C4-C5-O6-H24 -168°; C5-C7-C8-O9 -35°; C7-C8-C10-C11 166°; C7-C15-N16-O17 -33°; hydrogen bond O6-H···O9 1.79 Å | 0.073
4: C1-C2-C3-C4 -4°; C4-C5-O6-H24 -168°; C5-C7-C8-O9 -35°; C7-C8-C10-C11 165°; C7-C15-N16-O17 -34°; hydrogen bond O6-H···O9 1.79 Å | 0.074
5: C1-C2-C3-C4 -178°; C4-C5-O6-H24 1°; C5-C7-C8-O9 100°; C7-C8-C10-C11 -2°; C7-C15-N16-O17 151° | 0.227

## C=Cc1cc(O)sc1NC(=O)Nc1c(Cl)cc(OC)c(Br)c1Br

1: C1-C2-C3-C4 152°; C4-C5-O6-H28 150°; S7-C8-N9-C10 -10°; C8-N9-C10-O11 -2°; N9-C10-N12-C13 16° | 0.000
2: C1-C2-C3-C4 7°; C4-C5-O6-H28 1°; S7-C8-N9-C10 10°; C8-N9-C10-O11 2°; N9-C10-N12-C13 177° | 0.067
3: C1-C2-C3-C4 -13°; C4-C5-O6-H28 159°; S7-C8-N9-C10 -15°; C8-N9-C10-O11 -1°; N9-C10-N12-C13 -180° | 0.067
4: C1-C2-C3-C4 147°; C4-C5-O6-H28 150°; S7-C8-N9-C10 -12°; C8-N9-C10-O11 -4°; N9-C10-N12-C13 -177° | 0.069
5: C1-C2-C3-C4 151°; C4-C5-O6-H28 151°; S7-C8-N9-C10 -7°; C8-N9-C10-O11 -2°; N9-C10-N12-C13 176° | 0.084

## C=Cc1cc(OC(=O)c2cc(NC)sc2NO)ccc1F

1: C1-C2-C3-C4 -180°; C4-C5-O6-C7 -78°; C5-O6-C7-O8 -1°; O6-C7-C9-C10 -1°; C10-C11-N12-C13 -7°; hydrogen bond N16-H···O8 2.07 Å | 0.000
2: C1-C2-C3-C4 -11°; C4-C5-O6-C7 -120°; C5-O6-C7-O8 2°; O6-C7-C9-C10 1°; C10-C11-N12-C13 -162°; hydrogen bond N16-H···O8 2.07 Å | 0.045
3: C1-C2-C3-C4 13°; C4-C5-O6-C7 -116°; C5-O6-C7-O8 0°; O6-C7-C9-C10 178°; C10-C11-N12-C13 -10° | 0.069
4: C1-C2-C3-C4 -180°; C4-C5-O6-C7 -119°; C5-O6-C7-O8 2°; O6-C7-C9-C10 0°; C10-C11-N12-C13 -11°; hydrogen bond O17-H···O8 1.87 Å | 0.110
5: C1-C2-C3-C4 -13°; C4-C5-O6-C7 -112°; C5-O6-C7-O8 2°; O6-C7-C9-C10 -176°; C10-C11-N12-C13 159° | 0.126

## C=Cc1cc(OC(=O)c2ccncn2)oc1C#N

1: C1-C2-C3-C4 0°; C4-C5-O6-C7 0°; C5-O6-C7-O8 0°; O6-C7-C9-C10 -180° | 0.000
2: C1-C2-C3-C4 0°; C4-C5-O6-C7 -2°; C5-O6-C7-O8 0°; O6-C7-C9-C10 -4° | 0.035
3: C1-C2-C3-C4 -1°; C4-C5-O6-C7 -107°; C5-O6-C7-O8 1°; O6-C7-C9-C10 178° | 0.040
4: C1-C2-C3-C4 180°; C4-C5-O6-C7 0°; C5-O6-C7-O8 0°; O6-C7-C9-C10 180° | 0.059
5: C1-C2-C3-C4 176°; C4-C5-O6-C7 0°; C5-O6-C7-O8 0°; O6-C7-C9-C10 1° | 0.094